Relaxed molecules, computed positions (Å). Atoms in the order of the SMILES, hydrogens last

30
C10H16O4
C -2.71 2.55 -0.61
C -3.80 1.55 -0.34
O -4.97 1.76 -0.39
O -3.39 0.30 0.13
C -2.29 -0.30 -0.40
O -1.82 0.00 -1.46
C -1.79 -1.41 0.49
C -0.30 -1.62 0.27
C 0.48 -0.36 0.58
O -0.08 0.60 1.06
C 1.96 -0.31 0.22
C 2.64 0.81 0.99
C 2.04 -0.02 -1.29
C 2.65 -1.64 0.52
H -1.85 2.37 0.02
H -3.12 3.54 -0.44
H -2.40 2.45 -1.65
H -2.35 -2.31 0.24
H -2.01 -1.15 1.52
H -0.09 -1.93 -0.75
H 0.06 -2.42 0.92
H 2.18 1.77 0.77
H 2.58 0.65 2.06
H 3.69 0.86 0.71
H 1.55 0.93 -1.52
H 1.56 -0.80 -1.88
H 3.08 0.04 -1.59
H 2.24 -2.46 -0.07
H 3.71 -1.56 0.29
H 2.56 -1.90 1.58

Bonds of each atom but hydrogen, with their lengths:
C1: C2 1.50, H15 1.08, H16 1.08, H17 1.09
C2: C1 1.50, O3 1.19, O4 1.40
O3: C2 1.19
O4: C2 1.40, C5 1.36
C5: O4 1.36, O6 1.20, C7 1.51
O6: C5 1.20
C7: C5 1.51, C8 1.52, H18 1.09, H19 1.08
C8: C7 1.52, C9 1.51, H20 1.09, H21 1.09
C9: C8 1.51, O10 1.21, C11 1.52
O10: C9 1.21
C11: C9 1.52, C12 1.52, C13 1.54, C14 1.53
C12: C11 1.52, H22 1.09, H23 1.08, H24 1.09
C13: C11 1.54, H25 1.09, H26 1.09, H27 1.08
C14: C11 1.53, H28 1.09, H29 1.09, H30 1.10

Double bonds: C2=O3, C5=O6, C9=O10

SMILES: CC(=O)OC(=O)CCC(=O)C(C)(C)C

---

20
C6H12O2
O -1.15 1.98 0.82
C -1.90 0.79 0.67
C -1.18 -0.43 1.24
C 0.24 -0.50 0.73
C 0.88 -1.75 0.23
C 0.49 -0.67 -0.73
C 1.51 0.23 -1.35
O 0.94 1.54 -1.38
H -0.44 1.96 0.17
H -2.12 0.61 -0.39
H -2.84 0.94 1.19
H -1.18 -0.39 2.33
H -1.73 -1.33 0.94
H 0.91 0.20 1.21
H 0.29 -2.66 0.22
H 1.94 -1.90 0.43
H -0.38 -0.87 -1.35
H 1.76 -0.09 -2.37
H 2.42 0.22 -0.75
H 1.54 2.13 -1.84

Bonds of each atom but hydrogen, with their lengths:
O1: C2 1.41, H9 0.96
C2: O1 1.41, C3 1.53, H10 1.10, H11 1.08
C3: C2 1.53, C4 1.51, H12 1.09, H13 1.10
C4: C3 1.51, C5 1.49, C6 1.49, H14 1.08
C5: C4 1.49, C6 1.50, H15 1.08, H16 1.09
C6: C4 1.49, C5 1.50, C7 1.49, H17 1.09
C7: C6 1.49, O8 1.43, H18 1.10, H19 1.09
O8: C7 1.43, H20 0.96

SMILES: OCC[C@H]1C[C@@H]1CO

---

25
C9H14O2
C -3.09 -3.25 -0.07
O -2.01 -2.35 0.02
C -2.01 -1.68 1.26
C -0.85 -0.74 1.35
C 0.05 -0.56 0.38
C 1.19 0.37 0.49
C 2.46 0.09 -0.23
C 1.57 1.19 -0.74
C 1.99 2.59 -0.48
C 1.51 3.63 -1.46
O 2.68 2.88 0.48
H -4.04 -2.73 0.03
H -3.02 -4.02 0.70
H -3.03 -3.72 -1.05
H -1.96 -2.41 2.08
H -2.95 -1.12 1.39
H -0.77 -0.18 2.27
H -0.04 -1.13 -0.53
H 1.29 0.91 1.42
H 3.37 0.41 0.24
H 2.51 -0.81 -0.83
H 1.00 1.01 -1.63
H 0.42 3.63 -1.48
H 1.85 3.38 -2.46
H 1.87 4.61 -1.17

Bonds of each atom but hydrogen, with their lengths:
C1: O2 1.41, H12 1.09, H13 1.09, H14 1.09
O2: C1 1.41, C3 1.41
C3: O2 1.41, C4 1.50, H15 1.10, H16 1.10
C4: C3 1.50, C5 1.34, H17 1.08
C5: C4 1.34, C6 1.48, H18 1.08
C6: C5 1.48, C7 1.49, C8 1.53, H19 1.08
C7: C6 1.49, C8 1.50, H20 1.07, H21 1.08
C8: C6 1.53, C7 1.50, C9 1.48, H22 1.07
C9: C8 1.48, C10 1.51, O11 1.22
C10: C9 1.51, H23 1.09, H24 1.09, H25 1.08
O11: C9 1.22

Double bonds: C4=C5, C9=O11

SMILES: COC/C=C/[C@H]1C[C@@H]1C(C)=O